## Geometry (calculated, isolated molecules, Å, at the energy minimum)

### C[C@H]1CC[C@H](CO)CC1, C8H16O

25
C[C@H]1CC[C@H](CO)CC1
C -1.30 0.21 2.81
C -0.83 -0.23 1.43
C -1.28 0.74 0.35
C -0.79 0.32 -1.04
C 0.73 0.18 -1.07
C 1.22 -0.26 -2.43
O 0.87 0.73 -3.39
C 1.19 -0.79 0.01
C 0.69 -0.38 1.39
H -0.99 -0.49 3.58
H -2.38 0.30 2.84
H -0.87 1.19 3.06
H -1.27 -1.21 1.21
H -0.90 1.73 0.59
H -2.37 0.81 0.35
H -1.23 -0.64 -1.30
H -1.11 1.04 -1.79
H 1.17 1.16 -0.86
H 0.75 -1.22 -2.68
H 2.30 -0.41 -2.40
H 1.16 0.43 -4.25
H 2.28 -0.87 0.01
H 0.81 -1.79 -0.23
H 1.14 0.58 1.67
H 1.01 -1.11 2.14

Rotational constants (GHz): 3.757, 0.884, 0.760

### C[S@@](=O)[C@H]1CC[C@@H](C)CC1, C8H16OS

26
C[S@@](=O)[C@H]1CC[C@@H](C)CC1
C -2.45 2.03 1.28
S -2.05 0.41 0.61
O -3.19 0.03 -0.25
C -0.71 0.97 -0.51
C 0.58 1.27 0.25
C 1.25 0.01 0.79
C 1.48 -1.03 -0.30
C 2.14 -2.28 0.26
C 0.17 -1.36 -0.99
C -0.51 -0.12 -1.57
H -3.30 1.88 1.94
H -1.61 2.43 1.85
H -2.72 2.69 0.46
H -1.11 1.87 -0.99
H 1.26 1.76 -0.45
H 0.40 1.98 1.05
H 2.19 0.27 1.27
H 0.62 -0.44 1.57
H 2.15 -0.58 -1.05
H 2.33 -3.01 -0.52
H 3.09 -2.04 0.74
H 1.50 -2.75 1.01
H -0.50 -1.84 -0.27
H 0.34 -2.09 -1.79
H 0.13 0.31 -2.35
H -1.47 -0.37 -2.02

Rotational constants (GHz): 2.113, 0.738, 0.665